Computed conformers (gas phase, atoms numbered as in the SMILES, hydrogens last, ±0.004 eV)

N[C@@H]1C[C@@H]1c1ccc(F)cc1:

| conformer | shape | energy above the lowest (eV) |
| --- | --- | --- |
| 1 | H12-N1-C2-C3 -89°; C3-C4-C5-C6 157° | 0.000 |
| 2 | H12-N1-C2-C3 27°; C3-C4-C5-C6 28° | 0.044 |

CC(=O)[C@@H](C[C@@H](C)c1ncnnc1N(C)C)c1csnn1:

| conformer | shape | energy above the lowest (eV) |
| --- | --- | --- |
| 1 | C1-C2-C4-C5 154°; C2-C4-C5-C6 -172°; C4-C5-C6-C7 164°; C5-C6-C8-N9 -33°; N12-C13-N14-C15 -16° | 0.000 |
| 2 | C1-C2-C4-C5 142°; C2-C4-C5-C6 175°; C4-C5-C6-C7 64°; C5-C6-C8-N9 -63°; N12-C13-N14-C15 12° | 0.016 |
| 3 | C1-C2-C4-C5 89°; C2-C4-C5-C6 72°; C4-C5-C6-C7 101°; C5-C6-C8-N9 -29°; N12-C13-N14-C15 112° | 0.102 |
| 4 | C1-C2-C4-C5 -166°; C2-C4-C5-C6 -151°; C4-C5-C6-C7 171°; C5-C6-C8-N9 113°; N12-C13-N14-C15 -30° | 0.127 |
| 5 | C1-C2-C4-C5 -48°; C2-C4-C5-C6 -86°; C4-C5-C6-C7 -74°; C5-C6-C8-N9 -98°; N12-C13-N14-C15 14° | 0.151 |

COC[C@@H](C)c1cnccc1Cl:

| conformer | shape | energy above the lowest (eV) |
| --- | --- | --- |
| 1 | C1-O2-C3-C4 -179°; O2-C3-C4-C5 61°; C3-C4-C6-C7 -96° | 0.000 |
| 2 | C1-O2-C3-C4 -176°; O2-C3-C4-C5 -61°; C3-C4-C6-C7 -94° | 0.004 |
| 3 | C1-O2-C3-C4 76°; O2-C3-C4-C5 59°; C3-C4-C6-C7 -96° | 0.031 |
| 4 | C1-O2-C3-C4 -63°; O2-C3-C4-C5 -172°; C3-C4-C6-C7 -29° | 0.047 |

O=S(=O)(N[C@@H]1CCC[C@@H]2COCN[C@@H]21)c1ncns1:

| conformer | shape | energy above the lowest (eV) |
| --- | --- | --- |
| 1 | O1-S2-N4-C5 -168°; S2-N4-C5-C6 -68°; O1-S2-C15-N16 -67°; N4 on C5 equatorial; C10 on C9 equatorial; N13 on C14 axial; C8 on C9 axial; C5 on C14 equatorial | 0.000 |
| 2 | O1-S2-N4-C5 -155°; S2-N4-C5-C6 -99°; O1-S2-C15-N16 -176°; N4 on C5 equatorial; C10 on C9 equatorial; N13 on C14 axial; C8 on C9 axial; C5 on C14 equatorial | 0.023 |
| 3 | O1-S2-N4-C5 40°; S2-N4-C5-C6 -151°; O1-S2-C15-N16 -161°; hydrogen bond N13-H···N16 2.29 Å | 0.215 |
| 4 | O1-S2-N4-C5 -152°; S2-N4-C5-C6 56°; O1-S2-C15-N16 90°; N4 on C5 equatorial; C10 on C9 equatorial; N13 on C14 axial; C8 on C9 axial; C5 on C14 equatorial | 0.234 |